**Conformers (computed, isolated molecules, atoms numbered as in the SMILES, hydrogens last, from a machine-learned potential, ±0.1 kcal/mol)**

NC(=O)C[P@H]c1ccc(F)cc1

conformer,shape,ΔE (kcal/mol)
1,H13-N1-C2-O3 -11°; N1-C2-C4-P5 -109°; C2-C4-P5-C6 46°; C4-P5-C6-C7 96°,0.00
2,H13-N1-C2-O3 11°; N1-C2-C4-P5 95°; C2-C4-P5-C6 -72°; C4-P5-C6-C7 -67°,1.89
3,H13-N1-C2-O3 167°; N1-C2-C4-P5 119°; C2-C4-P5-C6 -60°; C4-P5-C6-C7 -83°,2.03
4,H13-N1-C2-O3 -168°; N1-C2-C4-P5 -54°; C2-C4-P5-C6 -71°; C4-P5-C6-C7 106°,2.06
5,H13-N1-C2-O3 178°; N1-C2-C4-P5 165°; C2-C4-P5-C6 -73°; C4-P5-C6-C7 95°,2.24

CN[C@H]1CC[C@@H]1O[C@@H](CNN)NO

conformer,shape,ΔE (kcal/mol)
1,C1-N2-C3-C4 -32°; C5-C6-O7-C8 171°; C6-O7-C8-C9 -72°; O7-C8-C9-N10 176°; C8-C9-N10-N11 169°; hydrogen bond N10-H···O13 2.26 Å; hydrogen bond O13-H···N2 1.77 Å,0.00
2,C1-N2-C3-C4 76°; C5-C6-O7-C8 -177°; C6-O7-C8-C9 102°; O7-C8-C9-N10 -167°; C8-C9-N10-N11 80°,0.91
3,C1-N2-C3-C4 -48°; C5-C6-O7-C8 162°; C6-O7-C8-C9 141°; O7-C8-C9-N10 -65°; C8-C9-N10-N11 -63°; hydrogen bond N11-H···N2 2.30 Å,2.32
4,C1-N2-C3-C4 55°; C5-C6-O7-C8 162°; C6-O7-C8-C9 -84°; O7-C8-C9-N10 -165°; C8-C9-N10-N11 -170°; hydrogen bond O13-H···N2 1.94 Å,2.51
5,C1-N2-C3-C4 -177°; C5-C6-O7-C8 106°; C6-O7-C8-C9 167°; O7-C8-C9-N10 -64°; C8-C9-N10-N11 -68°,2.81